# Computed bonds broken and formed (isolated molecules, 298.15 K, bond dissociation enthalpies in kJ/mol, from a machine-learned potential, ±2 kJ/mol)

C#CC1CC(c2ccccc2)CO1 + hydrogen ([H][H]) -> acetylene (C#C) + c1ccc(C2CCOC2)cc1: ΔH -18.6 kJ/mol
  broken: C-C in C#CC1CC(c2ccccc2)CO1 494.7, H-H in hydrogen ([H][H]) 435.4
  formed: C-H in acetylene (C#C) 557.2, C-H in c1ccc(C2CCOC2)cc1 391.5